## Computed reaction enthalpies from bond strengths (isolated molecules, 298.15 K, bond dissociation enthalpies in kJ/mol, from a machine-learned potential, ±2 kJ/mol)

CSc1cc(C=O)no1 + hydrogen sulfide (S) -> O=Cc1cc(S)on1 + methanethiol (CS); broken C-S in CSc1cc(C=O)no1 391, S-H in hydrogen sulfide (S) 380; formed C-S in O=Cc1cc(S)on1 392, S-H in methanethiol (CS) 360; ΔH 771 - 752 = 19 kJ/mol

N#CCCCB(O)O + methane (C) -> CCCCB(O)O + hydrogen cyanide (C#N); broken C-C in N#CCCCB(O)O 506, C-H in methane (C) 438; formed C-C in CCCCB(O)O 369, C-H in hydrogen cyanide (C#N) 528; ΔH 944 - 897 = 47 kJ/mol

CC(C)(C)CCO + water (O) -> methanol (CO) + CC(C)CCO; broken C-C in CC(C)(C)CCO 361, O-H in water (O) 496; formed C-O in methanol (CO) 384, C-H in CC(C)CCO 404; ΔH 857 - 788 = 69 kJ/mol

CN(CCN)C(=O)CF + hydrogen sulfide (S) -> NCS + CN(C)C(=O)CF; broken C-C in CN(CCN)C(=O)CF 321, S-H in hydrogen sulfide (S) 380; formed C-S in NCS 289, C-H in CN(C)C(=O)CF 390; ΔH 701 - 679 = 22 kJ/mol